Tautomers (calculated, isolated molecules, 298.15 K, machine-learned potential, ±0.018 eV)

tautomer A: tautomer B | ΔH (A to B) (eV) | ΔG (A to B) (eV)
- O=C(O)C1C(=O)NC1O: O=C(O)C1=C(O)NC1O | 0.962 | 0.951
- O=C(O)C1C(=O)NC1O: O=C1NC(O)C1=C(O)O | 0.888 | 0.878
- O=C(O)C1C(=O)NC1O: O=C(O)C1C(O)=NC1O | 0.844 | 0.817
- O=C(O)C1C(=O)NC1O: OC1=NC(O)C1=C(O)O | 1.815 | 1.780
- O=C(O)CC1CC(=O)N1: O=C1CC(C=C(O)O)N1 | 1.045 | 1.064
- O=C(O)CC1CC(=O)N1: O=C(O)CC1CC(O)=N1 | 0.688 | 0.693
- O=C(O)CC1CC(=O)N1: O=C(O)CC1C=C(O)N1 | 1.367 | 1.370
- O=C(O)CC1CC(=O)N1: OC(O)=CC1CC(O)=N1 | 1.564 | 1.589
- O=C(O)CC1CNC1=O: OC(O)=CC1=C(O)NC1 | 2.160 | 2.184
- O=C(O)CC1CNC1=O: O=C(O)CC1=C(O)NC1 | 1.166 | 1.200
- O=C(O)CC1CNC1=O: OC(O)=CC1CN=C1O | 1.758 | 1.793
- O=C(O)CC1CNC1=O: O=C1NCC1C=C(O)O | 0.856 | 0.900
- O=C1CC(B(O)O)N1: OB(O)C1C=C(O)N1 | 1.267 | 1.273
- O=C1CC(B(O)O)N1: OB(O)C1CC(O)=N1 | 0.605 | 0.609
- O=C1CC(C(=O)O)N1: O=C(O)C1C=C(O)N1 | 1.293 | 1.305
- O=C1CC(C(=O)O)N1: O=C(O)C1CC(O)=N1 | 0.683 | 0.700
- O=C1CC(C(=O)O)N1: OC1=NC(=C(O)O)C1 | 1.787 | 1.764
- O=C1CC(C(=O)O)N1: OC1=CC(=C(O)O)N1 | 2.557 | 2.546
- O=C1CC(C(F)(F)F)N1: OC1=NC(C(F)(F)F)C1 | 0.650 | 0.668
- O=C1CC(C(F)(F)F)N1: OC1=CC(C(F)(F)F)N1 | 1.345 | 1.357